Proton affinities of COC(=O)c1cccc(OCOC(C)=O)c1, computed (isolated molecules, 298.15 K, from a machine-learned potential, ±0.6 kcal/mol)

ion formed: atom | proton affinity (kcal/mol)
- COC(=[OH+])c1cccc(OCOC(C)=O)c1: O | 204.9
- C[OH+]C(=O)c1cccc(OCOC(C)=O)c1: O | 194.8
- COC(=O)c1cccc([OH+]COC(C)=O)c1: O | 193.3
- COC(=O)c1cccc(OC[OH+]C(C)=O)c1: O | 182.5